Bonds broken and formed, computed (isolated molecules, 298.15 K, bond dissociation enthalpies in kJ/mol, ±2 kJ/mol)

NC(=O)C1CC(N)OC1=O + OO → NC(=O)O + NC1CC(O)C(=O)O1; broken C-C in NC(=O)C1CC(N)OC1=O 355.1, O-O in OO 209.5; formed C-O in NC(=O)O 457.1, C-O in NC1CC(O)C(=O)O1 377.8; ΔH 564.6 - 834.9 = -270.3 kJ/mol